Computed electron affinities of radicals (isolated molecules, 298.15 K, machine-learned potential, ±0.5 kcal/mol)

radical,anion,electron affinity (kcal/mol)
O=C([CH]c1ccccc1)NCCc1ccccc1,O=C([CH-]c1ccccc1)NCCc1ccccc1,44.6
O=C(Cc1ccccc1)[N]CCc1ccccc1,O=C(Cc1ccccc1)[N-]CCc1ccccc1,68.9
O=C([CH]c1ccccc1)NCCl,O=C([CH-]c1ccccc1)NCCl,51.4
O=C(Cc1ccccc1)[N]CCl,O=C(Cc1ccccc1)[N-]CCl,78.3
O=C([CH]c1ccccc1)NCS,O=C([CH-]c1ccccc1)NCS,48.1
O=C(Cc1ccccc1)[N]CS,O=C(Cc1ccccc1)[N-]CS,73.9
O=C(Cc1ccccc1)NC[S],O=C(Cc1ccccc1)NC[S-],58.5
O=C([CH]c1ccccc1)NCc1ccccc1,O=C([CH-]c1ccccc1)NCc1ccccc1,43.4
O=C(Cc1ccccc1)[N]Cc1ccccc1,O=C(Cc1ccccc1)[N-]Cc1ccccc1,68.2